# Computed acidities of COc1ccnc(CO)c1 (gas phase, 298.15 K, ±2 kJ/mol)

ion formed: atom, deprotonation enthalpy (kJ/mol)
COc1ccnc(C[O-])c1: O, 1542